Calculated reaction energies (gas phase, 298.15 K, ±0.02 to 0.05 eV)

reaction: reaction enthalpy (eV)
- O=C(CC(F)(F)F)CC(F)(F)F + methylamine, CN -> CN=C(CC(F)(F)F)CC(F)(F)F + water, O: -0.158
- O=C(CC(F)(F)F)CC(F)(F)F + water, O -> OC(O)(CC(F)(F)F)CC(F)(F)F: -0.313
- O=C(CC(F)(F)F)CC(F)(F)F + hydrogen, [H][H] -> OC(CC(F)(F)F)CC(F)(F)F: -0.857
- O=C(CC(F)(F)F)CC(F)(F)F + methanol, CO -> COC(O)(CC(F)(F)F)CC(F)(F)F: -0.462
- O=C(CC(F)(F)F)CC(F)(F)F + methane, C -> CCC(F)(F)F + O=CCC(F)(F)F: 0.171
- O=C(CC(F)(F)F)CC(F)(F)F + hydrogen cyanide, C#N -> N#CC(O)(CC(F)(F)F)CC(F)(F)F: -0.380
- O=C(CC(F)(F)F)CC(F)(F)F + chlorine, ClCl -> O=C(CC(F)(F)F)C(Cl)C(F)(F)F + hydrogen chloride, Cl: -0.955
- O=C(CC(F)(F)F)CC(F)(F)F + hydroxylamine, NO -> ON=C(CC(F)(F)F)CC(F)(F)F + water, O: -0.608
- CC(=O)NCCc1cccc(Br)c1 + methane, C -> CCc1cccc(Br)c1 + N-methylacetamide, CNC(C)=O: 0.262
- CC(=O)NCCc1cccc(Br)c1 + methane, C -> ethane, CC + O=CNCCc1cccc(Br)c1: 0.396
- CC(=O)NCCc1cccc(Br)c1 + chlorine, ClCl -> CC(=O)NCCc1cccc(Br)c1Cl + hydrogen chloride, Cl: -1.197
- CC(=O)NCCc1cccc(Br)c1 + hydrogen chloride, Cl -> CC(=O)NCCc1cccc(Cl)c1 + hydrogen bromide, Br: 0.049
- CC(=O)NCCc1cccc(Br)c1 + chlorine, ClCl -> CC(=O)NCCc1cc(Br)ccc1Cl + hydrogen chloride, Cl: -1.282
- CC(=O)NCCc1cccc(Br)c1 + chlorine, ClCl -> CC(=O)NC(Cl)Cc1cccc(Br)c1 + hydrogen chloride, Cl: -1.339
- CC(=O)NCCc1cccc(Br)c1 + chlorine, ClCl -> CC(=O)NCC(Cl)c1cccc(Br)c1 + hydrogen chloride, Cl: -1.288
- CC(=O)NCCc1cccc(Br)c1 + nitric acid, O[N+](=O)[O-] -> CC(=O)NCCc1cccc(Br)c1[N+](=O)[O-] + water, O: -1.045
- COCCC(O)(NC(C)=O)OC -> COCC=C(NC(C)=O)OC + water, O: 0.981
- COCCC(O)(NC(C)=O)OC + chlorine, ClCl -> COCCC(O)(NC(C)=O)OCCl + hydrogen chloride, Cl: -1.226
- COCCC(O)(NC(C)=O)OC + methane, C -> CCCOC + COC(O)NC(C)=O: 0.449
- COCCC(O)(NC(C)=O)OC + chlorine, ClCl -> COCCC(O)(NC(=O)CCl)OC + hydrogen chloride, Cl: -0.988
- COCCC(O)(NC(C)=O)OC + water, O -> acetic acid, CC(=O)O + COCCC(N)(O)OC: 0.217
- COCCC(O)(NC(C)=O)OC + methane, C -> CCC(O)(NC(C)=O)OC + dimethyl ether, COC: 0.342
- CC(=O)NCC=NCC=O + chlorine, ClCl -> CC(=O)NCC=NC(Cl)C=O + hydrogen chloride, Cl: -1.260
- CC(=O)NCC=NCC=O + water, O -> acetic acid, CC(=O)O + NCC=NCC=O: 0.283
- CC(=O)NCC=NCC=O + hydrogen cyanide, C#N -> CC(=O)NCC=NCC(O)C#N: -0.680
- CC(=O)NCC=NCC=O + chlorine, ClCl -> O=CCN=CCNC(=O)CCl + hydrogen chloride, Cl: -1.130
- CC(=O)NCC=NCC=O + hydroxylamine, NO -> CC(=O)NCC=NCC=NO + water, O: -0.549
- CC(=O)NCC=NCC=O + methylamine, CN -> CN=CCN=CCNC(C)=O + water, O: -0.256
- CC(=O)NCC=NCC=O + hydrogen, [H][H] -> CC(=O)NCC=NCCO: -0.859
- CC(=O)NCC=NCC=O + methane, C -> ethane, CC + O=CCN=CCNC=O: 0.387
- C#CC1(NC(=O)NC(Sc2nnsn2)C(F)F)CCCCC1 + methane, C -> C#CC1(NC(=O)NCSc2nnsn2)CCCCC1 + CC(F)F: -0.099
- C#CC1(NC(=O)NC(Sc2nnsn2)C(F)F)CCCCC1 + chlorine, ClCl -> C#CC1(NC(=O)NC(Sc2nnsn2)C(F)F)CCCC(Cl)C1 + hydrogen chloride, Cl: -1.357
- C#CC1(NC(=O)NC(Sc2nnsn2)C(F)F)CCCCC1 + water, O -> C#CC1(N)CCCCC1 + O=C(O)NC(Sc1nnsn1)C(F)F: 0.075
- C#CC1(NC(=O)NC(Sc2nnsn2)C(F)F)CCCCC1 + methane, C -> C#CC1(NC(=O)NC(C)Sc2nnsn2)CCCCC1 + FCF: 0.192
- C#CC1(NC(=O)NC(Sc2nnsn2)C(F)F)CCCCC1 + hydrogen, [H][H] -> C=CC1(NC(=O)NC(Sc2nnsn2)C(F)F)CCCCC1: -1.696
- C#CC1(NC(=O)NC(Sc2nnsn2)C(F)F)CCCCC1 + water, O -> C#CC1(NC(=O)O)CCCCC1 + NC(Sc1nnsn1)C(F)F: 0.079
- C#CC1(NC(=O)NC(Sc2nnsn2)C(F)F)CCCCC1 + chlorine, ClCl -> C#CC1(NC(=O)NC(Sc2nnsn2)C(F)F)CCCCC1Cl + hydrogen chloride, Cl: -1.323
- C#CC1(NC(=O)NC(Sc2nnsn2)C(F)F)CCCCC1 + hydrogen peroxide, OO -> C#CC1(NC(=O)NC(C(F)F)S(=O)c2nnsn2)CCCCC1 + water, O: -1.771
- COc1cncc([N+](=O)[O-])c1 + chlorine, ClCl -> O=[N+]([O-])c1cncc(OCCl)c1 + hydrogen chloride, Cl: -1.249
- COc1cncc([N+](=O)[O-])c1 + nitric acid, O[N+](=O)[O-] -> COc1cc([N+](=O)[O-])cnc1[N+](=O)[O-] + water, O: -0.982
- COc1cncc([N+](=O)[O-])c1 + chlorine, ClCl -> COc1cncc([N+](=O)[O-])c1Cl + hydrogen chloride, Cl: -0.889
- COc1cncc([N+](=O)[O-])c1 + nitric acid, O[N+](=O)[O-] -> COc1cnc([N+](=O)[O-])c([N+](=O)[O-])c1 + water, O: -0.845
- COc1cncc([N+](=O)[O-])c1 + chlorine, ClCl -> COc1cnc(Cl)c([N+](=O)[O-])c1 + hydrogen chloride, Cl: -1.017
- COc1cncc([N+](=O)[O-])c1 + 3 hydrogen, [H][H] -> COc1cncc(N)c1 + 2 water, O: -4.810
- CC(C)c1nc(C(N)=O)cc(S(C)(=O)=O)n1 + chlorine, ClCl -> CC(C)c1nc(C(N)=O)c(Cl)c(S(C)(=O)=O)n1 + hydrogen chloride, Cl: -0.795
- CC(C)c1nc(C(N)=O)cc(S(C)(=O)=O)n1 + methane, C -> Cc1cc(S(C)(=O)=O)nc(C(C)C)n1 + formamide, NC=O: 0.319
- CC(C)c1nc(C(N)=O)cc(S(C)(=O)=O)n1 + chlorine, ClCl -> CC(C)(Cl)c1nc(C(N)=O)cc(S(C)(=O)=O)n1 + hydrogen chloride, Cl: -1.286
- CC(C)c1nc(C(N)=O)cc(S(C)(=O)=O)n1 + methane, C -> ethane, CC + CCc1nc(C(N)=O)cc(S(C)(=O)=O)n1: 0.187
- CC(C)c1nc(C(N)=O)cc(S(C)(=O)=O)n1 + water, O -> CC(C)c1nc(C(=O)O)cc(S(C)(=O)=O)n1 + ammonia, N: 0.238
- CC(C)c1nc(C(N)=O)cc(S(C)(=O)=O)n1 + chlorine, ClCl -> CC(CCl)c1nc(C(N)=O)cc(S(C)(=O)=O)n1 + hydrogen chloride, Cl: -1.232
- CC(C)c1nc(C(N)=O)cc(S(C)(=O)=O)n1 + nitric acid, O[N+](=O)[O-] -> CC(C)c1nc(C(N)=O)c([N+](=O)[O-])c(S(C)(=O)=O)n1 + water, O: -0.597
- O=CC1CC(S)C(=O)O1 + chlorine, ClCl -> O=CC1CC(S)(Cl)C(=O)O1 + hydrogen chloride, Cl: -1.129
- O=CC1CC(S)C(=O)O1 + methanol, CO -> COC(O)C1CC(S)C(=O)O1: -0.615
- O=CC1CC(S)C(=O)O1 + methane, C -> formaldehyde, C=O + CC1CC(S)C(=O)O1: 0.259
- O=CC1CC(S)C(=O)O1 + chlorine, ClCl -> O=CC1OC(=O)C(S)C1Cl + hydrogen chloride, Cl: -1.164
- O=CC1CC(S)C(=O)O1 + water, O -> O=C1OC(C(O)O)CC1S: -0.476
- O=CC1CC(S)C(=O)O1 + hydrogen, [H][H] -> O=C1OC(CO)CC1S: -0.919
- O=CC1CC(S)C(=O)O1 + methylamine, CN -> CN=CC1CC(S)C(=O)O1 + water, O: -0.285
- O=CC1CC(S)C(=O)O1 + hydroxylamine, NO -> O=C1OC(C=NO)CC1S + water, O: -0.604
- C#CC1CCCC1OC + chlorine, ClCl -> C#CC1(Cl)CCCC1OC + hydrogen chloride, Cl: -1.225
- C#CC1CCCC1OC + chlorine, ClCl -> C#CC1CCCC1(Cl)OC + hydrogen chloride, Cl: -1.478
- C#CC1CCCC1OC + hydrogen, [H][H] -> C=CC1CCCC1OC: -1.725
- C#CC1CCCC1OC + methane, C -> acetylene, C#C + COC1CCCC1C: 0.318
- NC(=O)CS(=O)(=O)NCC(F)(F)F + chlorine, ClCl -> NC(=O)C(Cl)S(=O)(=O)NCC(F)(F)F + hydrogen chloride, Cl: -1.020
- NC(=O)CS(=O)(=O)NCC(F)(F)F + water, O -> ammonia, N + O=C(O)CS(=O)(=O)NCC(F)(F)F: 0.117
- NC(=O)CS(=O)(=O)NCC(F)(F)F + methane, C -> CC(F)(F)F + CNS(=O)(=O)CC(N)=O: -0.041
- NC(=O)CS(=O)(=O)NCC(F)(F)F + methane, C -> CCNS(=O)(=O)CC(N)=O + fluoroform, FC(F)F: 0.231
- NC(=O)CS(=O)(=O)NCC(F)(F)F + chlorine, ClCl -> NC(=O)CS(=O)(=O)NC(Cl)C(F)(F)F + hydrogen chloride, Cl: -1.162
- CC(=O)OCOC(=O)C(N)c1ccccc1 + water, O -> CC(=O)OCO + NC(C(=O)O)c1ccccc1: -0.075
- CC(=O)OCOC(=O)C(N)c1ccccc1 + chlorine, ClCl -> CC(=O)OCOC(=O)C(N)c1cccc(Cl)c1 + hydrogen chloride, Cl: -1.286
- CC(=O)OCOC(=O)C(N)c1ccccc1 + methane, C -> ethane, CC + NC(C(=O)OCOC=O)c1ccccc1: 0.408
- CC(=O)OCOC(=O)C(N)c1ccccc1 + nitric acid, O[N+](=O)[O-] -> CC(=O)OCOC(=O)C(N)c1ccc([N+](=O)[O-])cc1 + water, O: -1.344
- CC(=O)OCOC(=O)C(N)c1ccccc1 + chlorine, ClCl -> CC(=O)OCOC(=O)C(N)(Cl)c1ccccc1 + hydrogen chloride, Cl: -1.395
- CC(=O)OCOC(=O)C(N)c1ccccc1 + nitric acid, O[N+](=O)[O-] -> CC(=O)OCOC(=O)C(N)c1ccccc1[N+](=O)[O-] + water, O: -1.288
- CC(=O)OCOC(=O)C(N)c1ccccc1 + water, O -> acetic acid, CC(=O)O + NC(C(=O)OCO)c1ccccc1: -0.083
- CC(=O)OCOC(=O)C(N)c1ccccc1 + chlorine, ClCl -> CC(=O)OCOC(=O)C(N)c1ccccc1Cl + hydrogen chloride, Cl: -1.277
- CCc1cc(C(=O)OC)cc(C(C)(C)C)n1 + chlorine, ClCl -> CCc1nc(C(C)(C)C)cc(C(=O)OC)c1Cl + hydrogen chloride, Cl: -1.034
- CCc1cc(C(=O)OC)cc(C(C)(C)C)n1 + methane, C -> isobutane, CC(C)C + CCc1cc(C(=O)OC)cc(C)n1: 0.185
- CCc1cc(C(=O)OC)cc(C(C)(C)C)n1 + chlorine, ClCl -> CCc1cc(C(=O)OCCl)cc(C(C)(C)C)n1 + hydrogen chloride, Cl: -1.175
- CCc1cc(C(=O)OC)cc(C(C)(C)C)n1 + water, O -> CCc1cc(C(=O)O)cc(C(C)(C)C)n1 + methanol, CO: 0.222
- CCc1cc(C(=O)OC)cc(C(C)(C)C)n1 + nitric acid, O[N+](=O)[O-] -> CCc1cc(C(=O)OC)c([N+](=O)[O-])c(C(C)(C)C)n1 + water, O: -0.811
- CCc1cc(C(=O)OC)cc(C(C)(C)C)n1 + chlorine, ClCl -> COC(=O)c1cc(C(C)Cl)nc(C(C)(C)C)c1 + hydrogen chloride, Cl: -1.288
- CCc1cc(C(=O)OC)cc(C(C)(C)C)n1 + nitric acid, O[N+](=O)[O-] -> CCc1nc(C(C)(C)C)cc(C(=O)OC)c1[N+](=O)[O-] + water, O: -0.966
- CCc1cc(C(=O)OC)cc(C(C)(C)C)n1 + chlorine, ClCl -> CCc1cc(C(=O)OC)c(Cl)c(C(C)(C)C)n1 + hydrogen chloride, Cl: -0.837